Bond lengths and angles, computed (isolated molecules, atoms numbered as in the SMILES, hydrogens last):

COc1ccc(N(CC(=O)O)C(=O)O)cc1

{"bond": "C1-O2", "length_angstrom": 1.415}
{"bond": "O2-C3", "length_angstrom": 1.358}
{"bond": "C3:C4", "length_angstrom": 1.392}
{"bond": "C4:C5", "length_angstrom": 1.394}
{"bond": "C5:C6", "length_angstrom": 1.386}
{"bond": "C6-N7", "length_angstrom": 1.430}
{"bond": "N7-C8", "length_angstrom": 1.439}
{"bond": "C8-C9", "length_angstrom": 1.515}
{"bond": "C9=O10", "length_angstrom": 1.200}
{"bond": "C9-O11", "length_angstrom": 1.346}
{"bond": "N7-C12", "length_angstrom": 1.361}
{"bond": "C12=O13", "length_angstrom": 1.211}
{"bond": "C12-O14", "length_angstrom": 1.348}
{"bond": "C6:C15", "length_angstrom": 1.394}
{"bond": "C15:C16", "length_angstrom": 1.383}
{"bond": "C16:C3", "length_angstrom": 1.397}

{"angle": "C1-O2-C3", "value_degrees": 117.0}
{"angle": "O2-C3-C4", "value_degrees": 124.4}
{"angle": "O2-C3-C16", "value_degrees": 115.6}
{"angle": "C4-C3-C16", "value_degrees": 120.0}
{"angle": "C3-C4-C5", "value_degrees": 119.7}
{"angle": "C4-C5-C6", "value_degrees": 120.3}
{"angle": "C5-C6-N7", "value_degrees": 120.9}
{"angle": "C5-C6-C15", "value_degrees": 119.8}
{"angle": "N7-C6-C15", "value_degrees": 119.3}
{"angle": "C6-N7-C8", "value_degrees": 119.1}
{"angle": "C6-N7-C12", "value_degrees": 123.0}
{"angle": "C8-N7-C12", "value_degrees": 116.5}
{"angle": "N7-C8-C9", "value_degrees": 112.7}
{"angle": "C8-C9-O10", "value_degrees": 126.0}

CC(C)[C@H]1C[C@H]1[N+](=O)[O-]

{"bond": "C1-C2", "length_angstrom": 1.524}
{"bond": "C2-C3", "length_angstrom": 1.525}
{"bond": "C2-C4", "length_angstrom": 1.510}
{"bond": "C4-C5", "length_angstrom": 1.496}
{"bond": "C5-C6", "length_angstrom": 1.497}
{"bond": "C6-N7", "length_angstrom": 1.465}
{"bond": "N7=O8", "length_angstrom": 1.223}
{"bond": "N7-O9", "length_angstrom": 1.223}
{"bond": "C6-C4", "length_angstrom": 1.511}

{"angle": "C1-C2-C3", "value_degrees": 111.2}
{"angle": "C1-C2-C4", "value_degrees": 110.4}
{"angle": "C3-C2-C4", "value_degrees": 109.2}
{"angle": "C2-C4-C5", "value_degrees": 121.9}
{"angle": "C2-C4-C6", "value_degrees": 123.0}
{"angle": "C5-C4-C6", "value_degrees": 59.7}
{"angle": "C4-C5-C6", "value_degrees": 60.6}
{"angle": "C5-C6-N7", "value_degrees": 119.1}
{"angle": "C5-C6-C4", "value_degrees": 59.7}
{"angle": "N7-C6-C4", "value_degrees": 118.8}
{"angle": "C6-N7-O8", "value_degrees": 116.0}
{"angle": "C6-N7-O9", "value_degrees": 119.1}
{"angle": "O8-N7-O9", "value_degrees": 124.8}

CCN(C=O)CC(C)=O

{"bond": "C1-C2", "length_angstrom": 1.520}
{"bond": "C2-N3", "length_angstrom": 1.452}
{"bond": "N3-C4", "length_angstrom": 1.356}
{"bond": "C4=O5", "length_angstrom": 1.216}
{"bond": "N3-C6", "length_angstrom": 1.437}
{"bond": "C6-C7", "length_angstrom": 1.526}
{"bond": "C7-C8", "length_angstrom": 1.504}
{"bond": "C7=O9", "length_angstrom": 1.208}

{"angle": "C1-C2-N3", "value_degrees": 112.7}
{"angle": "C2-N3-C4", "value_degrees": 121.5}
{"angle": "C2-N3-C6", "value_degrees": 119.5}
{"angle": "C4-N3-C6", "value_degrees": 116.9}
{"angle": "N3-C4-O5", "value_degrees": 124.4}
{"angle": "N3-C6-C7", "value_degrees": 112.6}
{"angle": "C6-C7-C8", "value_degrees": 115.6}
{"angle": "C6-C7-O9", "value_degrees": 121.4}
{"angle": "C8-C7-O9", "value_degrees": 123.0}

COC(=O)[C@H]1C[C@@H](C(=O)Oc2cc[nH]n2)CCC[C@@H]1C=O

{"bond": "C1-O2", "length_angstrom": 1.432}
{"bond": "O2-C3", "length_angstrom": 1.339}
{"bond": "C3=O4", "length_angstrom": 1.206}
{"bond": "C3-C5", "length_angstrom": 1.512}
{"bond": "C5-C6", "length_angstrom": 1.540}
{"bond": "C6-C7", "length_angstrom": 1.527}
{"bond": "C7-C8", "length_angstrom": 1.511}
{"bond": "C8=O9", "length_angstrom": 1.200}
{"bond": "C8-O10", "length_angstrom": 1.358}
{"bond": "O10-C11", "length_angstrom": 1.370}
{"bond": "C11:C12", "length_angstrom": 1.409}
{"bond": "C12:C13", "length_angstrom": 1.377}
{"bond": "C13:N14", "length_angstrom": 1.348}
{"bond": "N14:N15", "length_angstrom": 1.344}
{"bond": "C7-C16", "length_angstrom": 1.541}
{"bond": "C16-C17", "length_angstrom": 1.529}
{"bond": "C17-C18", "length_angstrom": 1.527}
{"bond": "C18-C19", "length_angstrom": 1.536}
{"bond": "C19-C20", "length_angstrom": 1.510}
{"bond": "C20=O21", "length_angstrom": 1.207}
{"bond": "C19-C5", "length_angstrom": 1.527}
{"bond": "N15:C11", "length_angstrom": 1.321}

{"angle": "C1-O2-C3", "value_degrees": 114.4}
{"angle": "O2-C3-O4", "value_degrees": 123.7}
{"angle": "O2-C3-C5", "value_degrees": 111.4}
{"angle": "O4-C3-C5", "value_degrees": 124.8}
{"angle": "C3-C5-C6", "value_degrees": 106.7}
{"angle": "C3-C5-C19", "value_degrees": 109.0}
{"angle": "C6-C5-C19", "value_degrees": 112.1}
{"angle": "C5-C6-C7", "value_degrees": 114.9}
{"angle": "C6-C7-C8", "value_degrees": 109.4}
{"angle": "C6-C7-C16", "value_degrees": 114.7}
{"angle": "C8-C7-C16", "value_degrees": 107.8}
{"angle": "C7-C8-O9", "value_degrees": 126.0}
{"angle": "C7-C8-O10", "value_degrees": 109.7}
{"angle": "O9-C8-O10", "value_degrees": 124.3}

C=C[C@H](O)S/C=C/c1ccc(F)cc1

{"bond": "C1=C2", "length_angstrom": 1.331}
{"bond": "C2-C3", "length_angstrom": 1.493}
{"bond": "C3-O4", "length_angstrom": 1.402}
{"bond": "C3-S5", "length_angstrom": 1.831}
{"bond": "S5-C6", "length_angstrom": 1.747}
{"bond": "C6=C7", "length_angstrom": 1.340}
{"bond": "C7-C8", "length_angstrom": 1.465}
{"bond": "C8:C9", "length_angstrom": 1.400}
{"bond": "C9:C10", "length_angstrom": 1.387}
{"bond": "C10:C11", "length_angstrom": 1.385}
{"bond": "C11-F12", "length_angstrom": 1.343}
{"bond": "C11:C13", "length_angstrom": 1.381}
{"bond": "C13:C14", "length_angstrom": 1.390}
{"bond": "C14:C8", "length_angstrom": 1.398}

{"angle": "C1-C2-C3", "value_degrees": 124.1}
{"angle": "C2-C3-O4", "value_degrees": 109.8}
{"angle": "C2-C3-S5", "value_degrees": 111.2}
{"angle": "O4-C3-S5", "value_degrees": 112.5}
{"angle": "C3-S5-C6", "value_degrees": 99.9}
{"angle": "S5-C6-C7", "value_degrees": 122.2}
{"angle": "C6-C7-C8", "value_degrees": 125.2}
{"angle": "C7-C8-C9", "value_degrees": 122.9}
{"angle": "C7-C8-C14", "value_degrees": 118.9}
{"angle": "C9-C8-C14", "value_degrees": 118.2}
{"angle": "C8-C9-C10", "value_degrees": 121.1}
{"angle": "C9-C10-C11", "value_degrees": 118.7}
{"angle": "C10-C11-F12", "value_degrees": 118.8}
{"angle": "C10-C11-C13", "value_degrees": 122.1}

C=C[C@H](O)S/C=C\c1ccc(F)cc1

{"bond": "C1=C2", "length_angstrom": 1.331}
{"bond": "C2-C3", "length_angstrom": 1.493}
{"bond": "C3-O4", "length_angstrom": 1.402}
{"bond": "C3-S5", "length_angstrom": 1.833}
{"bond": "S5-C6", "length_angstrom": 1.748}
{"bond": "C6=C7", "length_angstrom": 1.342}
{"bond": "C7-C8", "length_angstrom": 1.463}
{"bond": "C8:C9", "length_angstrom": 1.401}
{"bond": "C9:C10", "length_angstrom": 1.387}
{"bond": "C10:C11", "length_angstrom": 1.383}
{"bond": "C11-F12", "length_angstrom": 1.343}
{"bond": "C11:C13", "length_angstrom": 1.382}
{"bond": "C13:C14", "length_angstrom": 1.390}
{"bond": "C14:C8", "length_angstrom": 1.400}

{"angle": "C1-C2-C3", "value_degrees": 124.0}
{"angle": "C2-C3-O4", "value_degrees": 109.8}
{"angle": "C2-C3-S5", "value_degrees": 111.6}
{"angle": "O4-C3-S5", "value_degrees": 112.4}
{"angle": "C3-S5-C6", "value_degrees": 99.1}
{"angle": "S5-C6-C7", "value_degrees": 127.2}
{"angle": "C6-C7-C8", "value_degrees": 129.3}
{"angle": "C7-C8-C9", "value_degrees": 118.3}
{"angle": "C7-C8-C14", "value_degrees": 123.7}
{"angle": "C9-C8-C14", "value_degrees": 118.1}
{"angle": "C8-C9-C10", "value_degrees": 121.6}
{"angle": "C9-C10-C11", "value_degrees": 118.3}
{"angle": "C10-C11-F12", "value_degrees": 118.9}
{"angle": "C10-C11-C13", "value_degrees": 122.1}